Calculated geometry and vibrations of CC(C)(C)c1cc(O)cc(C(=O)O)c1, C11H14O3 (gas phase, Å, at the energy minimum)

28
CC(C)(C)c1cc(O)cc(C(=O)O)c1 C11H14O3
C 2.751 -0.327 -0.536
C 1.346 -0.911 -0.414
C 1.370 -2.010 0.653
C 0.957 -1.524 -1.764
C 0.316 0.143 -0.026
C 0.656 1.474 0.185
C -0.311 2.415 0.542
O 0.120 3.695 0.728
C -1.634 2.045 0.692
C -1.982 0.710 0.481
C -3.410 0.346 0.650
O -4.285 1.121 0.949
O -3.654 -0.963 0.435
C -1.025 -0.230 0.127
H 3.092 0.098 0.408
H 2.799 0.448 -1.301
H 3.446 -1.117 -0.818
H 0.398 -2.492 0.753
H 1.646 -1.599 1.625
H 2.100 -2.775 0.384
H 1.688 -2.280 -2.054
H 0.927 -0.759 -2.541
H -0.022 -2.000 -1.720
H 1.673 1.821 0.082
H -0.629 4.244 0.968
H -2.401 2.757 0.967
H -4.602 -1.077 0.571
H -1.332 -1.254 -0.025

Frequencies (harmonic, cm-1): 39, 53, 101, 133, 169, 220, 233, 237, 274, 284, 320, 323, 336, 358, 369, 390, 424, 440, 501, 530, 555, 583, 614, 630, 665, 710, 786, 807, 891, 904, 916, 921, 947, 957, 963, 977, 1015, 1052, 1055, 1125, 1147, 1196, 1203, 1247, 1248, 1267, 1316, 1330, 1359, 1401, 1401, 1408, 1432, 1477, 1488, 1491, 1497, 1511, 1514, 1523, 1532, 1650, 1661, 1795, 3030, 3030, 3034, 3105, 3106, 3111, 3112, 3117, 3119, 3192, 3218, 3221, 3779, 3843
Zero-point energy: 145.7 kcal/mol
Entropy at 298.15 K (vibrations below 60 cm^-1 counted as 60): 480.3 J/(mol K)
Rotational constants (GHz): 0.919, 0.499, 0.348